Isomers (calculated, gas phase, 298.15 K)

C6H11NO (±0.18 kcal/mol)

isomer: enthalpy above the lowest of these (kcal/mol)
C1NC[C@@H]2CC[C@@H]2O1: 0.0
C1NC[C@@H]2CC[C@H]2O1: 8.7

C8H9NO3 (±0.5 kcal/mol)

C#CC[C@@H]1NC(=O)[C@H]1CC(=O)O: 0.0
C#CC[C@@H]1NC(=O)[C@H]1OC(C)=O: 11.3

C13H14N2O3 (±0.8 kcal/mol)

CC(=O)C(=O)N(C(=O)c1ccccn1)C1CCC1: 0.0
CCOc1cc(O)cc(OCc2ccnnc2)c1: 28.9
CC(=O)[C@@H]1C[C@H](O)c2c1ccn2Cc1ccno1: 29.9
C#C[C@@]1(CC)C[C@@H]1/C(O)=C(/C(=O)O)c1cc[nH]n1: 35.2
OCCO/C=C\c1cccc2cncc(NO)c12: 45.6

C10H14N2O2 (±0.6 kcal/mol)

CC(=O)NC[C@@H](N)Oc1ccccc1: 0.0
CN(C)CNC(=O)c1cccc(O)c1: 7.8
COc1ccc(CC(=N)OCN)cc1: 21.5
CC(C)(C)c1ccc(N[N+](=O)[O-])cc1: 77.1

C12H11NO2 (±0.2 kcal/mol)

N#CCC(=O)/C=C(\O)Cc1ccccc1: 0.0
N#CCC(=O)/C=C(/O)Cc1ccccc1: 9.4

C12H20 (±0.2 kcal/mol)

C1CC[C@@]23CCC[C@@H]2CC[C@H]3C1: 0.0
C1CC[C@@]23CCC[C@@H]2CC[C@@H]3C1: 0.9
C1CC[C@@]23CCC[C@H]2CC[C@H]3C1: 8.6
C1CC[C@@]23CCC[C@H]2CC[C@@H]3C1: 30.9

C16H29N7S (±1 kcal/mol)

C[C@H](CN)[C@@H]1N[C@@H]2NCSC[C@@H]2[C@](NN)([C@@H](C)c2cccnc2)N1: 0.0
C[C@@](CCSC1CCCC1)(NN)c1ccnnc1NC1NCCN1: 21.8

C13H15NO2 (±0.3 kcal/mol)

O=[N+]([O-])[C@@H]1C=CCC[C@H]1Cc1ccccc1: 0.0
O=[N+]([O-])[C@@H]1C=CCC[C@@H]1Cc1ccccc1: 0.6